**Calculated interaction energies (isolated molecules, molecules kept rigid in the shapes that they have in contact, zero with the same shapes far apart, from a machine-learned potential, ±0.4 kJ/mol)**

ethanol, CCO and tetrahydrofuran, C1CCOC1, H···O

distance (Å)	energy (kJ/mol)
1.46	-7.3
1.66	-27.4
1.86	-31.7
2.06	-29.6
2.26	-25.4
2.56	-18.9
2.86	-13.6
3.36	-8.0
3.86	-4.9
4.86	-2.2
5.86	-1.1
7.86	-0.4

O=C(Cl)CBr and methyl formate, COC=O, Br···C

distance (Å)	energy (kJ/mol)
3.72	-15.8
3.92	-22.0
4.12	-23.6
4.32	-22.6
4.52	-20.4
4.82	-16.5
5.12	-12.8
5.62	-8.3
6.12	-5.5
7.12	-2.6
8.12	-1.3
10.12	-0.5

C/C=C/C and c1cnc[nH]1, C···H

distance (Å)	energy (kJ/mol)
2.00	-9.2
2.20	-17.2
2.40	-19.0
2.60	-17.9
2.80	-15.7
3.10	-12.1
3.40	-9.0
3.90	-5.4
4.40	-3.3
5.40	-1.4
6.40	-0.7
8.40	-0.2

CC/C=C(/C)O and hydrogen chloride, Cl, O···Cl

distance (Å)	energy (kJ/mol)
2.78	-7.9
2.98	-21.0
3.18	-23.8
3.38	-22.2
3.58	-19.2
3.88	-14.3
4.18	-10.4
4.68	-6.1
5.18	-3.7
6.18	-1.6
7.18	-0.8
9.18	-0.3

acrolein, C=CC=O and cyclopentadiene, C1=CCC=C1, C···C

distance (Å)	energy (kJ/mol)
2.91	-8.6
3.11	-15.3
3.31	-16.8
3.51	-15.9
3.71	-13.9
4.01	-10.8
4.31	-8.1
4.81	-4.9
5.31	-3.0
6.31	-1.3
7.31	-0.7
9.31	-0.2

NC(=O)N1CC1 and dimethyl sulfide, CSC, H···S

distance (Å)	energy (kJ/mol)
2.14	-14.9
2.34	-24.2
2.54	-26.4
2.74	-25.2
2.94	-22.5
3.24	-17.8
3.54	-13.6
4.04	-8.5
4.54	-5.4
5.54	-2.4
6.54	-1.2
8.54	-0.5